Distorted molecules: calculated positions (Å), relaxed positions (Å), forces (eV/Å, ±0.009) and work on the way back, half of force times distance (eV); atoms in the order of the SMILES, hydrogens last

CC[C@@H]1NC(=O)[C@H]1[Si](C)(C)C

atom x y z x0 y0 z0 Fx Fy Fz work
C1 -1.952 2.245 -0.668 -1.952 2.245 -0.668 0.018 -0.011 -0.031 0.000
C2 -0.489 2.619 -0.471 -0.489 2.619 -0.471 -0.140 -0.035 0.274 0.000
C3 0.272 1.525 0.245 0.272 1.525 0.245 -1.143 -0.653 2.780 0.000
N4 1.717 1.740 0.361 1.717 1.740 0.361 -0.218 0.018 0.119 0.000
C5 2.069 0.611 -0.331 2.069 0.611 -0.331 0.005 -0.077 -0.009 0.000
O6 3.135 0.109 -0.580 3.135 0.109 -0.580 -0.031 0.033 -0.001 0.000
C7 0.601 0.245 -0.580 0.601 0.245 -0.580 -0.046 -0.008 0.134 0.000
Si8 0.124 -1.431 0.136 0.124 -1.431 0.136 -0.041 0.012 0.057 0.000
C9 0.773 -1.520 1.884 0.773 -1.520 1.884 0.017 0.010 -0.012 0.000
C10 -1.738 -1.586 0.130 -1.738 -1.586 0.130 0.009 0.021 0.001 0.000
C11 0.912 -2.747 -0.918 0.912 -2.747 -0.918 0.002 -0.023 -0.021 0.000
H12 -2.493 3.035 -1.184 -2.493 3.035 -1.184 -0.003 0.009 -0.017 0.000
H13 -2.443 2.072 0.289 -2.443 2.072 0.289 0.013 0.001 0.019 0.000
H14 -2.046 1.332 -1.258 -2.046 1.332 -1.258 0.002 0.015 0.006 0.000
H15 -0.415 3.544 0.106 -0.415 3.544 0.106 -0.003 -0.011 -0.011 0.000
H16 -0.005 2.803 -1.432 -0.005 2.803 -1.432 0.037 -0.046 0.000 0.000
H17 -0.288 1.265 1.405 -0.195 1.309 1.211 1.540 0.757 -3.288 0.407
H18 2.265 2.329 0.967 2.265 2.329 0.967 -0.015 0.002 0.008 0.000
H19 0.321 0.324 -1.632 0.321 0.324 -1.632 -0.019 0.014 -0.008 0.000
H20 1.858 -1.402 1.897 1.858 -1.402 1.897 0.006 -0.003 0.003 0.000
H21 0.538 -2.487 2.330 0.538 -2.487 2.330 -0.002 -0.025 0.007 0.000
H22 0.341 -0.749 2.523 0.341 -0.749 2.523 -0.001 -0.003 -0.012 0.000
H23 -2.139 -1.519 -0.882 -2.139 -1.519 -0.882 0.001 -0.004 0.000 0.000
H24 -2.046 -2.546 0.547 -2.046 -2.546 0.547 -0.001 -0.006 -0.002 0.000
H25 -2.204 -0.800 0.727 -2.204 -0.800 0.727 0.008 -0.006 -0.006 0.000
H26 1.989 -2.589 -0.967 1.989 -2.589 -0.967 0.003 -0.001 0.003 0.000
H27 0.523 -2.725 -1.937 0.523 -2.725 -1.937 0.000 0.003 0.004 0.000
H28 0.727 -3.743 -0.512 0.727 -3.743 -0.512 0.004 0.019 -0.001 0.000

Sum of the work: 0.407 eV. Energy above the relaxed shape: 0.504 eV

COCC(C)=N

atom x y z x0 y0 z0 Fx Fy Fz work
C1 1.622 1.761 -0.679 1.677 1.680 -0.796 1.247 -4.781 -8.578 0.730
O2 0.724 1.177 0.000 0.702 1.216 0.109 -4.982 -0.506 6.314 0.389
C3 0.165 -0.033 -0.283 0.189 -0.030 -0.274 3.949 -2.048 5.001 0.067
C4 -0.871 -0.527 0.783 -0.854 -0.489 0.714 2.709 1.042 -3.504 0.164
C5 -1.494 -1.769 0.356 -1.476 -1.819 0.416 3.812 -3.869 0.303 0.140
N6 -1.179 0.097 1.808 -1.203 0.176 1.738 0.716 4.323 1.559 0.108
H7 1.938 2.633 -0.423 2.018 2.646 -0.435 1.388 5.328 2.129 0.077
H8 1.262 1.752 -1.781 1.259 1.797 -1.800 0.322 1.093 0.832 0.016
H9 2.445 1.098 -0.887 2.527 0.994 -0.845 1.338 -0.337 0.558 0.084
H10 1.030 -0.819 -0.327 0.988 -0.781 -0.329 -1.374 0.853 0.116 0.045
H11 -0.238 -0.028 -1.161 -0.266 0.028 -1.272 -2.718 0.006 -5.546 0.346
H12 -0.698 -2.813 0.404 -0.717 -2.602 0.393 -1.991 3.212 -0.079 0.358
H13 -1.887 -1.832 -0.620 -1.959 -1.807 -0.562 -0.492 0.406 -1.061 -0.008
H14 -2.168 -1.944 1.092 -2.212 -2.054 1.178 -2.509 -1.059 1.780 0.190
H15 -0.649 1.147 1.777 -0.671 1.046 1.768 -1.415 -3.665 0.177 0.200

Sum of the work: 2.906 eV. Energy above the relaxed shape: 2.946 eV

N#Cc1ccc(/C=C/C=C/[C@@H]2CO2)cc1

atom x y z x0 y0 z0 Fx Fy Fz work
N1 2.427 0.679 6.504 2.427 0.679 6.504 0.002 0.010 -0.006 0.000
C2 2.026 0.675 5.417 2.026 0.675 5.417 -0.036 -0.047 -0.050 0.000
C3 1.529 0.666 4.072 1.529 0.666 4.072 -0.100 -0.040 -0.239 0.000
C4 1.676 1.793 3.263 1.676 1.793 3.263 0.004 0.001 0.029 0.000
C5 1.190 1.771 1.965 1.190 1.771 1.965 -0.044 -0.230 0.122 0.000
C6 0.554 0.640 1.444 0.554 0.640 1.444 -0.558 -1.584 0.156 0.000
C7 0.069 0.678 0.066 0.069 0.678 0.066 0.058 0.159 -0.009 0.000
C8 -0.511 -0.334 -0.605 -0.511 -0.334 -0.605 -0.009 0.012 -0.027 0.000
C9 -0.960 -0.212 -1.974 -0.960 -0.212 -1.974 -0.008 -0.027 -0.006 0.000
C10 -1.543 -1.215 -2.648 -1.543 -1.215 -2.648 0.003 0.001 -0.014 0.000
C11 -1.984 -1.101 -4.053 -1.984 -1.101 -4.053 0.014 0.020 0.012 0.000
C12 -1.018 -0.953 -5.150 -1.018 -0.953 -5.150 0.019 0.010 -0.002 0.000
O13 -1.783 0.159 -4.687 -1.783 0.159 -4.687 -0.002 -0.004 -0.002 0.000
C14 0.375 -0.554 2.243 0.414 -0.483 2.273 3.201 5.712 2.529 0.303
C15 0.894 -0.474 3.569 0.894 -0.474 3.569 -0.805 -0.824 -1.315 0.000
H16 2.167 2.672 3.654 2.167 2.672 3.654 -0.003 -0.004 -0.007 0.000
H17 1.306 2.646 1.339 1.306 2.646 1.339 -0.026 -0.048 -0.011 0.000
H18 0.204 1.622 -0.451 0.204 1.622 -0.451 -0.011 0.006 -0.043 0.000
H19 -0.659 -1.296 -0.128 -0.659 -1.296 -0.128 -0.004 -0.001 -0.008 0.000
H20 -0.821 0.739 -2.475 -0.821 0.739 -2.475 -0.001 0.012 0.002 0.000
H21 -1.710 -2.172 -2.167 -1.710 -2.172 -2.167 -0.001 -0.008 0.011 0.000
H22 -2.934 -1.567 -4.293 -2.934 -1.567 -4.293 -0.015 -0.009 0.001 0.000
H23 -1.272 -1.303 -6.141 -1.272 -1.303 -6.141 -0.006 -0.004 -0.008 0.000
H24 0.035 -0.913 -4.901 0.035 -0.913 -4.901 -0.006 -0.004 0.002 0.000
H25 -0.077 -1.371 1.904 -0.077 -1.371 1.904 -1.724 -3.126 -1.278 0.000
H26 0.782 -1.343 4.201 0.782 -1.343 4.201 0.061 0.015 0.161 0.000

Sum of the work: 0.303 eV. Energy above the relaxed shape: 0.291 eV

FC(F)CC#CC1CC1

atom x y z x0 y0 z0 Fx Fy Fz work
F1 3.305 -0.968 2.512 3.286 -1.070 2.578 -1.548 -1.154 0.088 0.076
C2 1.947 -0.973 2.032 2.027 -0.900 2.094 1.477 1.596 1.109 0.152
F3 1.210 -2.063 2.434 1.294 -1.960 2.515 1.179 1.297 0.424 0.133
C4 2.091 -1.014 0.534 2.078 -0.861 0.586 -3.250 5.895 1.247 0.505
C5 0.678 -0.626 0.050 0.774 -0.566 0.001 12.078 -4.141 3.931 0.359
C6 -0.315 -0.312 -0.360 -0.312 -0.309 -0.459 -10.112 2.679 -4.662 0.220
C7 -1.621 -0.024 -0.910 -1.598 0.014 -1.015 4.803 4.247 -0.873 0.182
C8 -1.737 1.100 -2.077 -1.700 1.142 -2.016 5.788 0.940 4.475 0.263
C9 -2.090 1.346 -0.696 -2.249 1.324 -0.637 -6.909 -0.824 2.522 0.633
H10 1.632 0.077 2.507 1.608 0.000 2.541 -0.313 -2.707 -1.211 0.087
H11 2.692 -0.053 0.376 2.803 -0.099 0.297 -0.325 -1.687 -0.384 0.036
H12 2.516 -1.874 0.189 2.454 -1.825 0.243 0.917 -2.154 -1.018 -0.109
H13 -2.209 -0.801 -0.992 -2.260 -0.825 -1.167 -3.250 -3.468 -0.336 0.154
H14 -2.343 0.956 -2.826 -2.395 1.012 -2.831 -3.384 -0.599 -3.479 0.080
H15 -0.804 1.687 -2.252 -0.782 1.650 -2.265 -0.570 -1.182 -0.553 0.019
H16 -3.253 1.244 -0.427 -3.321 1.320 -0.508 2.209 0.607 -0.899 -0.016
H17 -1.740 1.946 0.111 -1.702 1.956 0.044 1.208 0.656 -0.382 0.039

Sum of the work: 2.814 eV. Energy above the relaxed shape: 2.790 eV

C#CC/C=C\C(=C)C=O

atom x y z x0 y0 z0 Fx Fy Fz work
C1 -1.255 2.148 2.206 -1.298 2.188 2.193 0.796 -0.447 -0.802 -0.021
C2 -0.268 1.606 1.668 -0.319 1.626 1.769 -6.093 3.126 3.481 0.362
C3 0.810 0.913 1.209 0.844 0.912 1.238 4.116 -3.521 2.976 0.115
C4 0.660 -0.645 1.153 0.635 -0.579 1.216 0.557 1.745 3.484 0.160
C5 0.268 -1.311 0.087 0.251 -1.305 0.161 -0.047 -2.714 1.081 0.032
C6 -0.060 -0.797 -1.212 -0.083 -0.798 -1.174 -0.376 0.069 0.393 0.012
C7 -0.761 0.371 -1.397 -0.735 0.344 -1.447 2.622 -4.659 -4.257 0.203
C8 0.343 -1.763 -2.345 0.271 -1.658 -2.329 -2.038 4.436 -0.375 0.303
O9 0.861 -2.816 -2.263 0.792 -2.744 -2.233 0.780 -1.656 0.346 -0.081
H10 -2.180 2.655 2.623 -2.155 2.686 2.573 1.951 -1.016 -0.877 0.031
H11 1.763 1.180 1.851 1.711 1.144 1.857 -1.754 -0.646 -0.857 0.055
H12 1.067 1.271 0.322 1.056 1.277 0.233 1.124 1.276 -4.204 0.185
H13 0.856 -1.103 2.221 0.835 -1.098 2.145 -0.474 0.497 -2.552 0.103
H14 0.198 -2.436 0.232 0.217 -2.382 0.262 0.141 1.450 -0.490 0.033
H15 -0.949 0.557 -2.442 -0.934 0.614 -2.477 -0.264 0.518 -0.186 0.016
H16 -1.124 0.982 -0.712 -1.103 1.005 -0.675 -1.389 2.415 3.141 0.071
H17 0.042 -1.223 -3.283 0.013 -1.234 -3.315 0.348 -0.873 -0.300 0.005

Sum of the work: 1.584 eV. Energy above the relaxed shape: 1.564 eV

Nc1cnco1

atom x y z x0 y0 z0 Fx Fy Fz work
N1 -1.704 0.424 0.428 -1.704 0.424 0.428 1.502 -1.240 -1.093 0.000
C2 -0.367 -0.015 0.028 -0.414 0.072 0.072 -5.445 7.943 4.280 0.568
C3 0.179 -1.020 -0.464 0.179 -1.020 -0.464 2.561 -5.214 -2.514 0.000
N4 1.522 -0.723 -0.704 1.522 -0.723 -0.704 0.899 0.073 -0.200 0.000
C5 1.658 0.489 -0.303 1.658 0.489 -0.303 -0.041 0.097 0.057 0.000
O6 0.516 1.057 0.183 0.516 1.057 0.183 0.163 -1.440 -0.532 0.000
H7 -1.738 0.954 1.287 -1.738 0.954 1.287 0.377 -0.160 -0.016 0.000
H8 -2.313 -0.375 0.483 -2.313 -0.375 0.483 -0.166 0.014 0.098 0.000
H9 -0.246 -1.979 -0.689 -0.246 -1.979 -0.689 0.075 -0.038 -0.032 0.000
H10 2.541 1.100 -0.290 2.541 1.100 -0.290 0.075 -0.033 -0.049 0.000

Sum of the work: 0.568 eV. Energy above the relaxed shape: 0.538 eV